Conformers (calculated, gas phase, atoms numbered as in the SMILES, hydrogens last, ±0.4 kJ/mol):

**CC#Cc1ccc(CC(C)=O)s1**

{"conformer": "1", "shape": "C6-C7-C8-C9 107°; C7-C8-C9-C10 -48°", "energy_above_the_lowest_kj_per_mol": 0.0}
{"conformer": "2", "shape": "C6-C7-C8-C9 65°; C7-C8-C9-C10 72°", "energy_above_the_lowest_kj_per_mol": 0.3}
{"conformer": "3", "shape": "C6-C7-C8-C9 67°; C7-C8-C9-C10 68°", "energy_above_the_lowest_kj_per_mol": 0.3}
{"conformer": "4", "shape": "C6-C7-C8-C9 -69°; C7-C8-C9-C10 -69°", "energy_above_the_lowest_kj_per_mol": 0.4}
{"conformer": "5", "shape": "C6-C7-C8-C9 78°; C7-C8-C9-C10 166°", "energy_above_the_lowest_kj_per_mol": 5.4}

**O=C(O)c1oc(C2CC2)cc1Cc1ccccc1**

{"conformer": "1", "shape": "O1-C2-O3-H19 0°; O1-C2-C4-O5 -177°; O5-C6-C7-C8 -34°; C10-C11-C12-C13 81°; C11-C12-C13-C14 86°", "energy_above_the_lowest_kj_per_mol": 0.0}
{"conformer": "2", "shape": "O1-C2-O3-H19 0°; O1-C2-C4-O5 -177°; O5-C6-C7-C8 165°; C10-C11-C12-C13 81°; C11-C12-C13-C14 -90°", "energy_above_the_lowest_kj_per_mol": 4.1}
{"conformer": "3", "shape": "O1-C2-O3-H19 0°; O1-C2-C4-O5 -176°; O5-C6-C7-C8 -167°; C10-C11-C12-C13 79°; C11-C12-C13-C14 -96°", "energy_above_the_lowest_kj_per_mol": 4.4}
{"conformer": "4", "shape": "O1-C2-O3-H19 0°; O1-C2-C4-O5 -175°; O5-C6-C7-C8 -172°; C10-C11-C12-C13 75°; C11-C12-C13-C14 81°", "energy_above_the_lowest_kj_per_mol": 4.5}

**O=CCOC[SiH3]**

{"conformer": "1", "shape": "O1-C2-C3-O4 179°; C2-C3-O4-C5 179°; C3-O4-C5-Si6 180°", "energy_above_the_lowest_kj_per_mol": 0.0}
{"conformer": "2", "shape": "O1-C2-C3-O4 -2°; C2-C3-O4-C5 73°; C3-O4-C5-Si6 -179°", "energy_above_the_lowest_kj_per_mol": 1.4}
{"conformer": "3", "shape": "O1-C2-C3-O4 160°; C2-C3-O4-C5 -74°; C3-O4-C5-Si6 178°", "energy_above_the_lowest_kj_per_mol": 1.6}
{"conformer": "4", "shape": "O1-C2-C3-O4 0°; C2-C3-O4-C5 180°; C3-O4-C5-Si6 -180°", "energy_above_the_lowest_kj_per_mol": 7.3}

14
O=CCOC[SiH3] conformer 1, 0.0 kJ/mol
O 3.386 -1.596 -0.444
C 2.423 -0.902 -0.651
C 1.219 -0.884 0.256
O 0.292 0.036 -0.261
C -0.887 0.111 0.527
Si -2.048 1.368 -0.258
H 2.359 -0.232 -1.525
H 0.797 -1.895 0.304
H 1.540 -0.606 1.267
H -0.641 0.405 1.555
H -1.370 -0.873 0.585
H -2.373 0.955 -1.634
H -1.414 2.697 -0.271
H -3.283 1.416 0.551

14
O=CCOC[SiH3] conformer 2, 1.4 kJ/mol
O 1.799 1.070 1.365
C 1.727 1.569 0.271
C 0.988 0.973 -0.904
O 0.394 -0.264 -0.659
C -0.768 -0.174 0.164
Si -1.431 -1.917 0.415
H 2.218 2.536 0.049
H 1.713 0.842 -1.711
H 0.257 1.719 -1.248
H -0.526 0.279 1.128
H -1.524 0.455 -0.323
H -1.769 -2.515 -0.889
H -0.428 -2.748 1.100
H -2.651 -1.825 1.242

14
O=CCOC[SiH3] conformer 3, 1.6 kJ/mol
O 1.985 0.699 2.628
C 1.662 0.630 1.470
C 1.334 -0.672 0.770
O 0.574 -0.461 -0.396
C -0.774 -0.115 -0.098
Si -1.675 0.189 -1.723
H 1.610 1.526 0.824
H 0.833 -1.345 1.471
H 2.276 -1.129 0.462
H -0.820 0.784 0.530
H -1.256 -0.921 0.468
H -1.039 1.308 -2.440
H -1.633 -1.027 -2.554
H -3.076 0.534 -1.411

14
O=CCOC[SiH3] conformer 4, 7.3 kJ/mol
O -1.339 2.246 -1.663
C -1.694 1.102 -1.765
C -1.109 -0.058 -1.007
O -0.088 0.356 -0.156
C 0.472 -0.727 0.572
Si 1.829 -0.043 1.684
H -2.511 0.812 -2.452
H -0.753 -0.791 -1.747
H -1.929 -0.543 -0.456
H 0.880 -1.482 -0.112
H -0.299 -1.226 1.174
H 2.883 0.579 0.866
H 1.261 0.946 2.615
H 2.397 -1.172 2.448